Conformers (calculated, isolated molecules, atoms numbered as in the SMILES, hydrogens last, from a machine-learned potential, ±0.004 eV)

CN[C@@H]1CCc2cc(S(N)(=O)=O)cc(N)c21

conformer: shape, energy above the lowest (eV)
- 1: C1-N2-C3-C4 -65°; C7-C8-S9-N10 86°; C8-S9-N10-H27 112°; C13-C14-N15-H30 -22°; hydrogen bond N15-H···N2 2.14 Å, 0.000
- 2: C1-N2-C3-C4 56°; C7-C8-S9-N10 93°; C8-S9-N10-H27 -114°; C13-C14-N15-H30 -159°; hydrogen bond N15-H···N2 2.12 Å, 0.034
- 3: C1-N2-C3-C4 57°; C7-C8-S9-N10 -89°; C8-S9-N10-H27 -119°; C13-C14-N15-H30 -23°; hydrogen bond N15-H···N2 2.13 Å, 0.037
- 4: C1-N2-C3-C4 -67°; C7-C8-S9-N10 89°; C8-S9-N10-H27 -116°; C13-C14-N15-H30 -19°, 0.045
- 5: C1-N2-C3-C4 54°; C7-C8-S9-N10 -91°; C8-S9-N10-H27 -119°; C13-C14-N15-H30 -19°, 0.051

CN[C@@H]1CCc2ccnc(C(=O)Nc3c[nH]cn3)c2C1

- 1: C1-N2-C3-C4 -71°; N9-C10-C11-O12 173°; C10-C11-N13-C14 179°; C11-N13-C14-C15 1°, 0.000
- 2: C1-N2-C3-C4 -78°; N9-C10-C11-O12 -174°; C10-C11-N13-C14 -178°; C11-N13-C14-C15 -2°, 0.017
- 3: C1-N2-C3-C4 -169°; N9-C10-C11-O12 170°; C10-C11-N13-C14 179°; C11-N13-C14-C15 1°, 0.032
- 4: C1-N2-C3-C4 -176°; N9-C10-C11-O12 -174°; C10-C11-N13-C14 -179°; C11-N13-C14-C15 -2°, 0.043
- 5: C1-N2-C3-C4 -63°; N9-C10-C11-O12 -172°; C10-C11-N13-C14 -178°; C11-N13-C14-C15 -2°, 0.063